A distorted molecule: calculated positions (Å) and forces (kJ/mol/Å, ±0.9); atoms in the order of the SMILES, hydrogens last

## CC#CCC(=O)Cc1ccc(N)cc1

Energy above the relaxed shape: 642.0 kJ/mol

atom x y z Fx Fy Fz
C1 0.852 3.194 -2.745 -63.8 516.3 -363.2
C2 -0.166 2.589 -2.002 -0.4 -62.0 31.5
C3 -0.972 1.943 -1.404 -100.8 -116.1 74.3
C4 -1.983 1.163 -0.675 -239.3 615.1 -69.5
C5 -1.874 1.379 0.811 356.5 -76.6 12.6
O6 -2.806 1.546 1.495 -212.4 49.7 167.8
C7 -0.281 1.190 1.465 -776.0 -347.3 231.8
C8 0.011 -0.160 1.232 295.3 -440.4 -161.4
C9 1.054 -0.501 0.274 -330.0 -156.7 46.9
C10 1.207 -1.826 -0.161 57.3 -76.1 380.1
C11 0.868 -3.014 0.748 65.0 976.2 -531.8
N12 1.230 -4.175 0.329 367.6 -2.4 -537.9
C13 -0.047 -2.465 1.539 -200.6 -1031.5 530.2
C14 -0.510 -1.316 1.910 -249.6 786.0 199.1
H15 1.873 2.982 -2.498 31.4 -49.4 -11.2
H16 0.751 4.425 -2.629 36.1 -278.5 7.6
H17 0.585 3.192 -3.933 101.3 -60.5 263.3
H18 -1.968 0.196 -0.889 14.1 -408.5 -99.1
H19 -3.071 1.648 -1.037 254.6 -149.1 109.5
H20 -0.378 1.275 2.497 -30.3 120.7 162.6
H21 0.175 1.842 0.981 462.7 536.1 -366.3
H22 1.396 0.264 -0.352 82.8 104.9 -63.8
H23 2.040 -1.981 -0.731 176.1 -45.5 -225.5
H24 1.108 -4.786 0.966 -116.5 -589.4 509.8
H25 2.206 -4.303 -0.082 -202.2 74.1 69.5
H26 -0.405 -3.498 2.271 16.8 276.2 -134.2
H27 -1.313 -0.995 2.801 204.2 -165.5 -232.9